Torsional energies, calculated (gas phase, the rest relaxed at each angle, atoms numbered as in the SMILES, hydrogens last, ±0.004 eV)

O=S1(=O)CCC=C1CCl

C6-C7-C8-Cl9 angle (degrees): energy (eV)
0: 0.000
60: 0.093
120: 0.090
180: 0.271
240: 0.090
300: 0.093

CO[C@@](C)(O)F

C1-O2-C3-C4 angle (degrees): energy (eV)
0: 0.170
60: 0.000
120: 0.156
180: 0.036
240: 0.187
300: 0.063

C=C/C=C/c1ccncc1

C3-C4-C5-C6 angle (degrees): energy (eV)
0: 0.000
60: 0.107
120: 0.106
180: 0.000
240: 0.106
300: 0.107